Conformers (computed, isolated molecules, atoms numbered as in the SMILES, hydrogens last, machine-learned potential, ±0.1 kcal/mol)

**CC(C)c1cocc1[N+](=O)[O-]**

{"conformer": "1", "shape": "C1-C2-C4-C5 -106°; C7-C8-N9-O10 4°", "delta_e_kcal_per_mol": 0.00}
{"conformer": "2", "shape": "C1-C2-C4-C5 -116°; C7-C8-N9-O10 179°", "delta_e_kcal_per_mol": 1.34}

**CCc1cocc1C(=O)O**

{"conformer": "1", "shape": "C1-C2-C3-C4 105°; C6-C7-C8-O9 179°; C7-C8-O10-H18 180°", "delta_e_kcal_per_mol": 0.00}
{"conformer": "2", "shape": "C1-C2-C3-C4 0°; C6-C7-C8-O9 -180°; C7-C8-O10-H18 -180°", "delta_e_kcal_per_mol": 0.13}
{"conformer": "3", "shape": "C1-C2-C3-C4 0°; C6-C7-C8-O9 0°; C7-C8-O10-H18 180°", "delta_e_kcal_per_mol": 1.00}
{"conformer": "4", "shape": "C1-C2-C3-C4 -103°; C6-C7-C8-O9 2°; C7-C8-O10-H18 180°", "delta_e_kcal_per_mol": 1.08}
{"conformer": "5", "shape": "C1-C2-C3-C4 -109°; C6-C7-C8-O9 -161°; C7-C8-O10-H18 9°", "delta_e_kcal_per_mol": 6.08}

18
CCc1cocc1C(=O)O conformer 1, 0.00 kcal/mol
C -1.694 0.871 -1.280
C -0.222 0.549 -1.524
C 0.303 -0.487 -0.584
C 0.567 -1.785 -0.863
O 1.011 -2.456 0.245
C 1.032 -1.566 1.252
C 0.611 -0.345 0.819
C 0.528 0.869 1.626
O 0.168 1.949 1.228
O 0.912 0.660 2.906
H -1.838 1.253 -0.271
H -2.310 -0.018 -1.407
H -2.040 1.630 -1.980
H 0.368 1.459 -1.417
H -0.086 0.190 -2.545
H 0.501 -2.367 -1.764
H 1.364 -1.919 2.210
H 0.824 1.513 3.349

18
CCc1cocc1C(=O)O conformer 2, 0.13 kcal/mol
C 0.976 1.101 -2.227
C 0.726 1.021 -0.729
C -0.065 -0.183 -0.331
C -0.552 -1.160 -1.133
O -1.231 -2.106 -0.410
C -1.175 -1.723 0.877
C -0.480 -0.559 0.998
C -0.209 0.163 2.237
O 0.409 1.196 2.319
O -0.733 -0.455 3.319
H 1.532 0.232 -2.581
H 0.037 1.150 -2.780
H 1.554 1.989 -2.471
H 1.672 1.014 -0.186
H 0.205 1.914 -0.383
H -0.507 -1.333 -2.191
H -1.660 -2.356 1.597
H -0.500 0.097 4.076

18
CCc1cocc1C(=O)O conformer 3, 1.00 kcal/mol
C -0.520 2.480 -0.404
C -0.535 0.992 -0.719
C 0.160 0.166 0.317
C 0.758 0.611 1.449
O 1.293 -0.421 2.171
C 1.032 -1.547 1.486
C 0.346 -1.266 0.346
C -0.068 -2.305 -0.598
O 0.153 -3.484 -0.471
O -0.741 -1.807 -1.659
H 0.499 2.861 -0.350
H -1.010 2.687 0.547
H -1.044 3.038 -1.178
H -0.070 0.809 -1.688
H -1.563 0.640 -0.818
H 0.890 1.589 1.873
H 1.381 -2.473 1.905
H -0.961 -2.570 -2.208

18
CCc1cocc1C(=O)O conformer 4, 1.08 kcal/mol
C -2.019 -0.878 -0.175
C -0.584 -1.354 -0.390
C 0.360 -0.228 -0.671
C 0.862 0.105 -1.884
O 1.667 1.208 -1.809
C 1.680 1.586 -0.521
C 0.906 0.758 0.232
C 0.769 0.930 1.680
O 1.282 1.813 2.321
O -0.000 -0.022 2.253
H -2.676 -1.722 0.031
H -2.389 -0.364 -1.061
H -2.075 -0.191 0.667
H -0.245 -1.901 0.488
H -0.551 -2.045 -1.233
H 0.750 -0.327 -2.862
H 2.275 2.443 -0.263
H -0.012 0.187 3.196

**CCc1cocc1N(C)C**

{"conformer": "1", "shape": "C1-C2-C3-C4 120°; C6-C7-N8-C9 -3°", "delta_e_kcal_per_mol": 0.00}
{"conformer": "2", "shape": "C1-C2-C3-C4 -15°; C6-C7-N8-C9 7°", "delta_e_kcal_per_mol": 0.06}